# Conformers, computed (isolated molecules, atoms numbered as in the SMILES, hydrogens last, ±0.1 kcal/mol)

## CC(=O)N/C=N/C(=O)CS(C)(=O)=O

conformer: shape, relative energy (kcal/mol)
1: C1-C2-N4-C5 -179°; C2-N4-C5-N6 177°; C5-N6-C7-O8 -45°; N6-C7-C9-S10 -100°; C7-C9-S10-C11 -72°, 0.00
2: C1-C2-N4-C5 0°; C2-N4-C5-N6 174°; C5-N6-C7-O8 -55°; N6-C7-C9-S10 -101°; C7-C9-S10-C11 -76°, 0.15
3: C1-C2-N4-C5 179°; C2-N4-C5-N6 179°; C5-N6-C7-O8 -16°; N6-C7-C9-S10 103°; C7-C9-S10-C11 70°, 1.00
4: C1-C2-N4-C5 -1°; C2-N4-C5-N6 -176°; C5-N6-C7-O8 35°; N6-C7-C9-S10 62°; C7-C9-S10-C11 -85°, 1.21

## CC(=O)N/C=N\C(=O)CS(C)(=O)=O

1: C1-C2-N4-C5 178°; C2-N4-C5-N6 -178°; C5-N6-C7-O8 -94°; N6-C7-C9-S10 -124°; C7-C9-S10-C11 -72°; hydrogen bond N4-H···O12 1.92 Å, 0.00
2: C1-C2-N4-C5 180°; C2-N4-C5-N6 -178°; C5-N6-C7-O8 -7°; N6-C7-C9-S10 -68°; C7-C9-S10-C11 82°; hydrogen bond N4-H···O8 1.87 Å, 1.36
3: C1-C2-N4-C5 -180°; C2-N4-C5-N6 176°; C5-N6-C7-O8 15°; N6-C7-C9-S10 108°; C7-C9-S10-C11 75°; hydrogen bond N4-H···O8 1.90 Å, 2.14
4: C1-C2-N4-C5 180°; C2-N4-C5-N6 -177°; C5-N6-C7-O8 -11°; N6-C7-C9-S10 -114°; C7-C9-S10-C11 -74°; hydrogen bond N4-H···O8 1.89 Å, 2.14
5: C1-C2-N4-C5 -2°; C2-N4-C5-N6 177°; C5-N6-C7-O8 -71°; N6-C7-C9-S10 -114°; C7-C9-S10-C11 -75°; hydrogen bond N4-H···O12 2.06 Å, 3.81